# Isomers, computed (isolated molecules, 298.15 K, machine-learned potential, ±1.2 kJ/mol)

## C11H12N2O4

isomer	enthalpy above the lowest of these (kJ/mol)
C/N=C(/CC(=O)O)Cc1ccc([N+](=O)[O-])cc1	0.0
C/N=C(\CC(=O)O)Cc1ccc([N+](=O)[O-])cc1	1.0

## C8H13NO3

isomer	enthalpy above the lowest of these (kJ/mol)
CC(=O)N[C@H]1CO[C@@H](C(C)=O)C1	0.0
CC(=O)N[C@H]1CO[C@H](C(C)=O)C1	10.2

## C4H7NO2S

isomer	enthalpy above the lowest of these (kJ/mol)
CC(=O)SCC(N)=O	0.0
NC(=O)C[C@H](S)C=O	49.0
O=C(O)[C@H]1NCCS1	49.6
CC(=S)OCC(N)=O	65.9
COC(=O)CC(=N)S	92.8
NCC(=O)/C=C(\O)S	101.8
CS[C@H]1O[C@@H]1C(N)=O	149.7
N#CCOCOCS	206.2

## C11H15NO5S

isomer	enthalpy above the lowest of these (kJ/mol)
COC(=O)[C@]12CCC[C@@]1(C(=O)O)SCN[C@H]2C=O	0.0
COC(=O)[C@]12CCC[C@@]1(C(=O)O)SCN[C@@H]2C=O	10.3
COC(=O)[C@]12CCC[C@]1(C(=O)O)SCN[C@@H]2C=O	17.0
COC(=O)[C@]12CCC[C@]1(C(=O)O)SCN[C@H]2C=O	40.9